Reaction thermochemistry (computed, isolated molecules, 298.15 K, ±3 kJ/mol)

{"reaction": "NC(=O)COC(=O)C(N)C(N)=O + chlorine, ClCl → NC(=O)C(Cl)OC(=O)C(N)C(N)=O + hydrogen chloride, Cl", "type": "chlorination of a saturated carbon", "reaction_enthalpy_kj_per_mol": -105.2}
{"reaction": "NC(=O)COC(=O)C(N)C(N)=O + water, O → ammonia, N + NC(=O)COC(=O)C(N)C(=O)O", "type": "hydrolysis of the C(=O)-N bond", "reaction_enthalpy_kj_per_mol": 18.6}
{"reaction": "NC(=O)COC(=O)C(N)C(N)=O + water, O → NC(=O)C(N)C(=O)O + NC(=O)CO", "type": "hydrolysis of the C(=O)-O bond", "reaction_enthalpy_kj_per_mol": 11.5}
{"reaction": "NC(=O)COC(=O)C(N)C(N)=O + chlorine, ClCl → NC(=O)COC(=O)C(N)(Cl)C(N)=O + hydrogen chloride, Cl", "type": "chlorination of a saturated carbon", "reaction_enthalpy_kj_per_mol": -107.0}
{"reaction": "N#Cc1c[nH]nc1C(F)(F)F + nitric acid, O[N+](=O)[O-] → N#Cc1c(C(F)(F)F)n[nH]c1[N+](=O)[O-] + water, O", "type": "nitration of the aromatic ring with nitric acid", "reaction_enthalpy_kj_per_mol": -80.5}
{"reaction": "N#Cc1c[nH]nc1C(F)(F)F + chlorine, ClCl → N#Cc1c(C(F)(F)F)n[nH]c1Cl + hydrogen chloride, Cl", "type": "chlorination of the aromatic ring", "reaction_enthalpy_kj_per_mol": -101.9}
{"reaction": "N#Cc1c[nH]nc1C(F)(F)F + methane, C → Cc1n[nH]cc1C#N + fluoroform, FC(F)F", "type": "exchange of groups with methane", "reaction_enthalpy_kj_per_mol": -9.9}
{"reaction": "N#Cc1c[nH]nc1C(F)(F)F + water, O → NC(=O)c1c[nH]nc1C(F)(F)F", "type": "addition of water to the C≡N bond", "reaction_enthalpy_kj_per_mol": -86.1}
{"reaction": "NCCN=CCC=O + hydrogen, [H][H] → NCCNCCC=O", "type": "hydrogenation of the C=N bond", "reaction_enthalpy_kj_per_mol": -84.7}
{"reaction": "NCCN=CCC=O + hydrogen, [H][H] → NCCN=CCCO", "type": "hydrogenation of the C=O bond", "reaction_enthalpy_kj_per_mol": -88.2}
{"reaction": "NCCN=CCC=O + water, O → NCCN=CCC(O)O", "type": "hydration of the carbonyl group", "reaction_enthalpy_kj_per_mol": -40.6}
{"reaction": "NCCN=CCC=O + hydrogen peroxide, OO → NCCN=CCC(=O)O + water, O", "type": "oxidation of the C(=O)-H group with hydrogen peroxide", "reaction_enthalpy_kj_per_mol": -377.2}
{"reaction": "N#CCC1CC=CCC1 + methane, C → acetonitrile, CC#N + CC1CC=CCC1", "type": "exchange of groups with methane", "reaction_enthalpy_kj_per_mol": 10.7}
{"reaction": "N#CCC1CC=CCC1 + bromine, BrBr → N#CCC1CCC(Br)C(Br)C1", "type": "addition of bromine to the C=C bond", "reaction_enthalpy_kj_per_mol": -128.0}
{"reaction": "N#CCC1CC=CCC1 + hydrogen chloride, Cl → N#CCC1CCC(Cl)CC1", "type": "addition of hydrogen chloride to the C=C bond", "reaction_enthalpy_kj_per_mol": -67.4}
{"reaction": "N#CCC1CC=CCC1 + chlorine, ClCl → N#CCC1CC=CC(Cl)C1 + hydrogen chloride, Cl", "type": "chlorination of a saturated carbon", "reaction_enthalpy_kj_per_mol": -130.1}
{"reaction": "CN(C)C1COCC1F + chlorine, ClCl → CN(C)C1(Cl)COCC1F + hydrogen chloride, Cl", "type": "chlorination of a saturated carbon", "reaction_enthalpy_kj_per_mol": -144.2}
{"reaction": "CN(C)C1COCC1F + chlorine, ClCl → CN(C)C1COCC1(F)Cl + hydrogen chloride, Cl", "type": "chlorination of a saturated carbon", "reaction_enthalpy_kj_per_mol": -118.7}
{"reaction": "O=S(=O)(c1ccccc1)c1ccccc1 + nitric acid, O[N+](=O)[O-] → O=[N+]([O-])c1ccc(S(=O)(=O)c2ccccc2)cc1 + water, O", "type": "nitration of the aromatic ring with nitric acid", "reaction_enthalpy_kj_per_mol": -119.2}
{"reaction": "O=S(=O)(c1ccccc1)c1ccccc1 + chlorine, ClCl → O=S(=O)(c1ccccc1)c1ccc(Cl)cc1 + hydrogen chloride, Cl", "type": "chlorination of the aromatic ring", "reaction_enthalpy_kj_per_mol": -121.0}
{"reaction": "O=S(=O)(c1ccccc1)c1ccccc1 + nitric acid, O[N+](=O)[O-] → O=[N+]([O-])c1ccccc1S(=O)(=O)c1ccccc1 + water, O", "type": "nitration of the aromatic ring with nitric acid", "reaction_enthalpy_kj_per_mol": -92.1}
{"reaction": "O=S(=O)(c1ccccc1)c1ccccc1 + chlorine, ClCl → O=S(=O)(c1ccccc1)c1ccccc1Cl + hydrogen chloride, Cl", "type": "chlorination of the aromatic ring", "reaction_enthalpy_kj_per_mol": -106.8}
{"reaction": "C=Cc1cc(-c2ccccc2)ccn1 + water, O → OCCc1cc(-c2ccccc2)ccn1", "type": "addition of water to the C=C bond", "reaction_enthalpy_kj_per_mol": -39.0}
{"reaction": "C=Cc1cc(-c2ccccc2)ccn1 + hydrogen chloride, Cl → CC(Cl)c1cc(-c2ccccc2)ccn1", "type": "addition of hydrogen chloride to the C=C bond", "reaction_enthalpy_kj_per_mol": -59.9}
{"reaction": "C=Cc1cc(-c2ccccc2)ccn1 + hydrogen, [H][H] → CCc1cc(-c2ccccc2)ccn1", "type": "hydrogenation of the C=C bond", "reaction_enthalpy_kj_per_mol": -118.5}
{"reaction": "C=Cc1cc(-c2ccccc2)ccn1 + 1,3-butadiene, C=CC=C → C1=CCC(c2cc(-c3ccccc3)ccn2)CC1", "type": "Diels-Alder reaction with 1,3-butadiene", "reaction_enthalpy_kj_per_mol": -159.0}
{"reaction": "CSCS(=O)(=O)NCC#N + methane, C → hydrogen cyanide, C#N + CCNS(=O)(=O)CSC", "type": "exchange of groups with methane", "reaction_enthalpy_kj_per_mol": 20.4}
{"reaction": "CSCS(=O)(=O)NCC#N + hydrogen peroxide, OO → CS(=O)CS(=O)(=O)NCC#N + water, O", "type": "oxidation of the sulfur atom with hydrogen peroxide", "reaction_enthalpy_kj_per_mol": -217.8}
{"reaction": "CSCS(=O)(=O)NCC#N + chlorine, ClCl → N#CCNS(=O)(=O)CSCCl + hydrogen chloride, Cl", "type": "chlorination of a saturated carbon", "reaction_enthalpy_kj_per_mol": -111.8}
{"reaction": "CSCS(=O)(=O)NCC#N + water, O → CSCS(=O)(=O)NCC(N)=O", "type": "addition of water to the C≡N bond", "reaction_enthalpy_kj_per_mol": -90.9}